**Conformers (computed, isolated molecules, atoms numbered as in the SMILES, hydrogens last, ±0.4 kJ/mol)**

CO[C@@H]1CC(=O)N(F)C1:

| conformer | shape | energy above the lowest (kJ/mol) |
| --- | --- | --- |
| 1 | C1-O2-C3-C4 -72° | 0.0 |
| 2 | C1-O2-C3-C4 -167° | 2.6 |
| 3 | C1-O2-C3-C4 61° | 7.2 |
| 4 | C1-O2-C3-C4 68° | 12.7 |

CO[C@@H]1CC(=O)N(NC(C)=O)C1:

| conformer | shape | energy above the lowest (kJ/mol) |
| --- | --- | --- |
| 1 | C1-O2-C3-C4 -78°; C5-N7-N8-C9 64°; N7-N8-C9-C10 -166° | 0.0 |
| 2 | C1-O2-C3-C4 -176°; C5-N7-N8-C9 -63°; N7-N8-C9-C10 165° | 2.6 |
| 3 | C1-O2-C3-C4 -72°; C5-N7-N8-C9 129°; N7-N8-C9-C10 -166° | 3.5 |
| 4 | C1-O2-C3-C4 -173°; C5-N7-N8-C9 73°; N7-N8-C9-C10 -165° | 4.6 |
| 5 | C1-O2-C3-C4 60°; C5-N7-N8-C9 65°; N7-N8-C9-C10 -165° | 6.1 |

CO[C@@H]1CC(=O)N(OC(C)=O)C1:

| conformer | shape | energy above the lowest (kJ/mol) |
| --- | --- | --- |
| 1 | C1-O2-C3-C4 -71°; C5-N7-O8-C9 102°; N7-O8-C9-C10 -175° | 0.0 |
| 2 | C1-O2-C3-C4 -174°; C5-N7-O8-C9 108°; N7-O8-C9-C10 -174° | 0.5 |
| 3 | C1-O2-C3-C4 59°; C5-N7-O8-C9 -111°; N7-O8-C9-C10 173° | 2.4 |
| 4 | C1-O2-C3-C4 -169°; C5-N7-O8-C9 -127°; N7-O8-C9-C10 174° | 3.3 |
| 5 | C1-O2-C3-C4 -77°; C5-N7-O8-C9 -99°; N7-O8-C9-C10 175° | 4.5 |

CO[C@@H]1CC(=O)N(S(C)(=O)=O)C1:

| conformer | shape | energy above the lowest (kJ/mol) |
| --- | --- | --- |
| 1 | C1-O2-C3-C4 -169°; C5-N7-S8-C9 -61° | 0.0 |
| 2 | C1-O2-C3-C4 -78°; C5-N7-S8-C9 -61° | 1.1 |
| 3 | C1-O2-C3-C4 -175°; C5-N7-S8-C9 63° | 3.8 |
| 4 | C1-O2-C3-C4 -71°; C5-N7-S8-C9 63° | 3.9 |
| 5 | C1-O2-C3-C4 -174°; C5-N7-S8-C9 -58° | 4.6 |

CO[C@@H]1CC(=O)N(SC)C1:

| conformer | shape | energy above the lowest (kJ/mol) |
| --- | --- | --- |
| 1 | C1-O2-C3-C4 -71°; C5-N7-S8-C9 -71° | 0.0 |
| 2 | C1-O2-C3-C4 -77°; C5-N7-S8-C9 -79° | 0.0 |
| 3 | C1-O2-C3-C4 -168°; C5-N7-S8-C9 -78° | 0.5 |
| 4 | C1-O2-C3-C4 -174°; C5-N7-S8-C9 -70° | 0.9 |
| 5 | C1-O2-C3-C4 -78°; C5-N7-S8-C9 71° | 1.2 |

CO[C@@H]1CNC(=O)C1:

| conformer | shape | energy above the lowest (kJ/mol) |
| --- | --- | --- |
| 1 | C1-O2-C3-C4 -173° | 0.0 |
| 2 | C1-O2-C3-C4 -169° | 1.2 |
| 3 | C1-O2-C3-C4 59° | 6.2 |
| 4 | C1-O2-C3-C4 75° | 12.3 |